# Calculated conformers (gas phase, atoms numbered as in the SMILES, hydrogens last, ±0.4 kJ/mol)

## N#CC[C@H]1C(=O)OC[C@H]1Br

conformer: shape, energy above the lowest (kJ/mol)
- 1: C2-C3-C4-C5 177°, 0.0
- 2: C2-C3-C4-C5 -60°, 9.0
- 3: C2-C3-C4-C5 79°, 10.8
- 4: C2-C3-C4-C5 67°, 18.5
- 5: C2-C3-C4-C5 -47°, 19.4

## N#CC[C@H]1C(=O)OC[C@@H]1Br

- 1: C2-C3-C4-C5 -68°, 0.0
- 2: C2-C3-C4-C5 173°, 5.7
- 3: C2-C3-C4-C5 -67°, 7.7
- 4: C2-C3-C4-C5 -177°, 9.1
- 5: C2-C3-C4-C5 76°, 10.0

## N#CC[C@H]1C(=O)OC[C@@H]1C(F)F

- 1: C2-C3-C4-C5 -180°; C8-C9-C10-F11 55°, 0.0
- 2: C2-C3-C4-C5 -70°; C8-C9-C10-F11 -178°, 2.1
- 3: C2-C3-C4-C5 -68°; C8-C9-C10-F11 -177°, 5.9
- 4: C2-C3-C4-C5 157°; C8-C9-C10-F11 52°, 10.4
- 5: C2-C3-C4-C5 -177°; C8-C9-C10-F11 -59°, 10.9

## N#CC[C@H]1C(=O)OC[C@H]1[C@H]1CO1

- 1: C2-C3-C4-C5 -180°; C8-C9-C10-C11 -145°, 0.0
- 2: C2-C3-C4-C5 -180°; C8-C9-C10-C11 -8°, 8.0
- 3: C2-C3-C4-C5 168°; C8-C9-C10-C11 -24°, 8.6
- 4: C2-C3-C4-C5 177°; C8-C9-C10-C11 83°, 12.0
- 5: C2-C3-C4-C5 -62°; C8-C9-C10-C11 -149°, 12.6

## N#CC[C@H]1C(=O)OC[C@H]1[C@@H]1CO1

- 1: C2-C3-C4-C5 179°; C8-C9-C10-C11 28°, 0.0
- 2: C2-C3-C4-C5 169°; C8-C9-C10-C11 -103°, 3.1
- 3: C2-C3-C4-C5 -61°; C8-C9-C10-C11 -107°, 6.2
- 4: C2-C3-C4-C5 -57°; C8-C9-C10-C11 26°, 7.5
- 5: C2-C3-C4-C5 76°; C8-C9-C10-C11 -101°, 10.7

## N#CC[C@H]1C(=O)OC[C@H]1C=O

- 1: C2-C3-C4-C5 -174°; C8-C9-C10-O11 94°, 0.0
- 2: C2-C3-C4-C5 -68°; C8-C9-C10-O11 157°, 5.8
- 3: C2-C3-C4-C5 171°; C8-C9-C10-O11 -133°, 7.6
- 4: C2-C3-C4-C5 -54°; C8-C9-C10-O11 -147°, 11.7
- 5: C2-C3-C4-C5 79°; C8-C9-C10-O11 -156°, 14.0